Heats of reaction (computed, gas phase, 298.15 K, machine-learned potential, ±3 kJ/mol)

reaction: reaction enthalpy (kJ/mol) | Gibbs energy of reaction (kJ/mol)
FC(F)(F)c1cncnc1 + chlorine, ClCl → FC(F)(F)c1cnc(Cl)nc1 + hydrogen chloride, Cl: -121.5 | -119.4
FC(F)(F)c1cncnc1 + nitric acid, O[N+](=O)[O-] → O=[N+]([O-])c1ncc(C(F)(F)F)cn1 + water, O: -92.6 | -87.4
FC(F)(F)c1cncnc1 + chlorine, ClCl → FC(F)(F)c1cncnc1Cl + hydrogen chloride, Cl: -117.6 | -114.4
FC(F)(F)c1cncnc1 + methane, C → Cc1cncnc1 + fluoroform, FC(F)F: 9.2 | -0.5
FC(F)(F)c1cncnc1 + nitric acid, O[N+](=O)[O-] → O=[N+]([O-])c1ncncc1C(F)(F)F + water, O: -85.3 | -79.6
FC(F)(F)c1ncc(C2CC2)cn1 + chlorine, ClCl → FC(F)(F)c1ncc(C2CC2)c(Cl)n1 + hydrogen chloride, Cl: -124.8 | -122.6
FC(F)(F)c1ncc(C2CC2)cn1 + nitric acid, O[N+](=O)[O-] → O=[N+]([O-])c1nc(C(F)(F)F)ncc1C1CC1 + water, O: -99.3 | -94.5
FC(F)(F)c1ncc(C2CC2)cn1 + hydrogen, [H][H] → CC(C)c1cnc(C(F)(F)F)nc1: -153.6 | -121.0
FC(F)(F)c1ncc(C2CC2)cn1 + chlorine, ClCl → FC(F)(F)c1ncc(C2CC2Cl)cn1 + hydrogen chloride, Cl: -109.5 | -106.5
FC(F)(F)c1ncc(C2CC2)cn1 + methane, C → Cc1ncc(C2CC2)cn1 + fluoroform, FC(F)F: -2.2 | -12.6
FC(F)(F)c1ncc(C2CC2)cn1 + hydrogen, [H][H] → CCCc1cnc(C(F)(F)F)nc1: -150.3 | -119.1
FC(F)(F)c1ncc(C2CC2)cn1 + chlorine, ClCl → FC(F)(F)c1ncc(C2(Cl)CC2)cn1 + hydrogen chloride, Cl: -111.7 | -109.0
FC(F)(F)c1ncc(S)cn1 + methane, C → Cc1ncc(S)cn1 + fluoroform, FC(F)F: -5.0 | -16.5
FC(F)(F)c1ncc(S)cn1 + chlorine, ClCl → FC(F)(F)c1ncc(S)c(Cl)n1 + hydrogen chloride, Cl: -126.7 | -123.0
FC(F)(F)c1ncc(S)cn1 + nitric acid, O[N+](=O)[O-] → O=[N+]([O-])c1nc(C(F)(F)F)ncc1S + water, O: -97.3 | -89.3
Fc1cnc(Br)nc1 + chlorine, ClCl → Fc1cnc(Br)nc1Cl + hydrogen chloride, Cl: -117.6 | -117.2
Fc1cnc(Br)nc1 + nitric acid, O[N+](=O)[O-] → O=[N+]([O-])c1nc(Br)ncc1F + water, O: -81.8 | -78.9
Fc1cnc(Br)nc1 + hydrogen chloride, Cl → Fc1cnc(Cl)nc1 + hydrogen bromide, Br: 0.8 | 0.9
Fc1cnc(C(F)(F)F)nc1 + methane, C → Cc1ncc(F)cn1 + fluoroform, FC(F)F: -7.0 | -16.9
Fc1cnc(C(F)(F)F)nc1 + nitric acid, O[N+](=O)[O-] → O=[N+]([O-])c1nc(C(F)(F)F)ncc1F + water, O: -79.1 | -73.9
Fc1cnc(C(F)(F)F)nc1 + chlorine, ClCl → Fc1cnc(C(F)(F)F)nc1Cl + hydrogen chloride, Cl: -116.8 | -114.1